Bond lengths and angles (calculated, isolated molecules, atoms numbered as in the SMILES, hydrogens last):

CC(=O)NC#C[C@H]1CSc2cc(Cl)ccc21

bond,length (Å)
C1-C2,1.501
C2=O3,1.209
C2-N4,1.390
N4-C5,1.347
C5#C6,1.206
C6-C7,1.458
C7-C8,1.536
C8-S9,1.820
S9-C10,1.759
C10:C11,1.389
C11:C12,1.391
C12-Cl13,1.731
C12:C14,1.389
C14:C15,1.393
C15:C16,1.384
C16-C7,1.514
C16:C10,1.396
C1-H17,1.089
C1-H18,1.089
C1-H19,1.084
N4-H20,1.007
C7-H21,1.096
C8-H22,1.086
C8-H23,1.089
C11-H24,1.080
C14-H25,1.079
C15-H26,1.082

angle,value (degrees)
C1-C2-O3,124.7
C1-C2-N4,115.6
O3-C2-N4,119.7
C2-N4-C5,125.0
N4-C5-C6,178.5
C5-C6-C7,178.7
C6-C7-C8,113.2
C6-C7-C16,113.9
C8-C7-C16,105.0
C7-C8-S9,105.8
C8-S9-C10,90.4
S9-C10-C11,125.7
S9-C10-C16,113.1
C11-C10-C16,121.2

CC(=O)NC#CCCc1cccc(NC(C)=O)n1

bond,length (Å)
C1-C2,1.501
C2=O3,1.211
C2-N4,1.387
N4-C5,1.350
C5#C6,1.206
C6-C7,1.462
C7-C8,1.533
C8-C9,1.505
C9:C10,1.390
C10:C11,1.390
C11:C12,1.385
C12:C13,1.396
C13-N14,1.398
N14-C15,1.372
C15-C16,1.509
C15=O17,1.215
C13:N18,1.332
N18:C9,1.337
C1-H19,1.090
C1-H20,1.090
C1-H21,1.084
N4-H22,1.007
C7-H23,1.090
C7-H24,1.089
C8-H25,1.090
C8-H26,1.092
C10-H27,1.080
C11-H28,1.081
C12-H29,1.076
N14-H30,1.006
C16-H31,1.088
C16-H32,1.089
C16-H33,1.085

angle,value (degrees)
C1-C2-O3,124.6
C1-C2-N4,115.5
O3-C2-N4,119.8
C2-N4-C5,124.6
N4-C5-C6,176.9
C5-C6-C7,175.9
C6-C7-C8,111.7
C7-C8-C9,112.2
C8-C9-C10,121.6
C8-C9-N18,116.3
C10-C9-N18,122.1
C9-C10-C11,118.6
C10-C11-C12,120.1
C11-C12-C13,116.9

CC(=O)NC#CN(NC#N)c1c(F)cc(N(C)CCl)cc1C#CN

bond,length (Å)
C1-C2,1.499
C2=O3,1.209
C2-N4,1.395
N4-C5,1.340
C5#C6,1.209
C6-N7,1.342
N7-N8,1.425
N8-C9,1.349
C9#N10,1.160
N7-C11,1.421
C11:C12,1.383
C12-F13,1.337
C12:C14,1.383
C14:C15,1.396
C15-N16,1.406
N16-C17,1.452
N16-C18,1.410
C18-Cl19,1.837
C15:C20,1.399
C20:C21,1.392
C21-C22,1.421
C22#C23,1.210
C23-N24,1.344
C21:C11,1.407
C1-H25,1.089
C1-H26,1.089
C1-H27,1.084
N4-H28,1.008
N8-H29,1.011
C14-H30,1.077
C17-H31,1.094
C17-H32,1.087
C17-H33,1.087
C18-H34,1.083
C18-H35,1.080
C20-H36,1.079
N24-H37,1.014
N24-H38,1.007

angle,value (degrees)
C1-C2-O3,125.1
C1-C2-N4,115.6
O3-C2-N4,119.3
C2-N4-C5,125.0
N4-C5-C6,174.5
C5-C6-N7,176.6
C6-N7-N8,117.7
C6-N7-C11,119.9
N8-N7-C11,115.5
N7-N8-C9,115.6
N8-C9-N10,178.6
N7-C11-C12,119.3
N7-C11-C21,122.7
C12-C11-C21,118.0

CC(=O)NC#COC(=O)[C@H]1[C@H](Cl)CC[C@@]1(O)/C(=C/F)OC(F)(F)F

bond,length (Å)
C1-C2,1.501
C2=O3,1.209
C2-N4,1.390
N4-C5,1.348
C5#C6,1.199
C6-O7,1.321
O7-C8,1.385
C8=O9,1.191
C8-C10,1.504
C10-C11,1.538
C11-Cl12,1.802
C11-C13,1.543
C13-C14,1.534
C14-C15,1.531
C15-O16,1.415
C15-C17,1.503
C17=C18,1.329
C18-F19,1.330
C17-O20,1.392
O20-C21,1.357
C21-F22,1.330
C21-F23,1.323
C21-F24,1.325
C15-C10,1.560
C1-H25,1.089
C1-H26,1.089
C1-H27,1.084
N4-H28,1.007
C10-H29,1.087
C11-H30,1.083
C13-H31,1.087
C13-H32,1.087
C14-H33,1.087
C14-H34,1.088
O16-H35,0.963
C18-H36,1.076

angle,value (degrees)
C1-C2-O3,124.7
C1-C2-N4,115.7
O3-C2-N4,119.6
C2-N4-C5,125.1
N4-C5-C6,178.3
C5-C6-O7,176.5
C6-O7-C8,115.9
O7-C8-O9,123.7
O7-C8-C10,109.4
O9-C8-C10,126.9
C8-C10-C11,109.2
C8-C10-C15,111.9
C11-C10-C15,103.2
C10-C11-Cl12,109.5